## Isomers, calculated (gas phase, 298.15 K)

### C4H8B2O4 (±1.9 kJ/mol)

isomer: enthalpy above the lowest of these (kJ/mol)
OB(O)/C=C/C=C/B(O)O: 0.0
OB(O)C1=C[C@H](B(O)O)C1: 56.0

### C14H13NO3 (±3 kJ/mol)

CC(=O)CCC(=O)/C=C(\O)c1ccc(C#N)cc1: 0.0
CO[C@](O)(Cc1ccco1)c1ccc(C#N)cc1: 92.3
C=CO[C@H](/C=C/CC(=O)O)c1ccc(C#N)cc1: 104.2
O=[N+]([O-])c1ccc(Cc2cccc(CO)c2)cc1: 254.3
C=C[C@H](O/C=C\C#CC)c1ccc([N+](=O)[O-])cc1: 544.7
C=CO[C@H](C#CC)/C=C/c1ccc([N+](=O)[O-])cc1: 549.8

### C5H13NO2Si (±1.7 kJ/mol)

O=C(C[SiH3])NCCCO: 0.0
C[Si](C)(C)CC(=O)NO: 11.3
COCCC(=O)NC[SiH3]: 70.4
COCN(C)C(=O)C[SiH3]: 74.2
CN(C)CC(=O)OC[SiH3]: 102.6

### C10H21NOSi (±1 kJ/mol)

CO/C(CC1CC1)=N/C[Si](C)(C)C: 0.0
CO/C(CC1CC1)=N\C[Si](C)(C)C: 16.3